# Computed effects of one substituent (isolated molecules, 298.15 K, ±3 kJ/mol)

## Hydrogenation of the C=C bond with [H][H]

substituent	molecule	product	reaction enthalpy (kJ/mol)
isopropyl	COCC1=CC1C(C)C	COCC1CC1C(C)C	-225
2-furyl	COCC1=CC1c1ccco1	COCC1CC1c1ccco1	-220
H	COCC1=CC1	COCC1CC1	-225
amino	COCC1=CC1N	COCC1CC1N	-218
carboxymethyl	COCC1=CC1CC(=O)O	COCC1CC1CC(=O)O	-222
difluoromethyl	COCC1=CC1C(F)F	COCC1CC1C(F)F	-222

## Oxime formation with NO

substituent	molecule	product	reaction enthalpy (kJ/mol)
hydroxy	COc1ccc(C(CO)CC=O)cc1	COc1ccc(C(CO)CC=NO)cc1 + O	-55
methoxymethyl	COCCC(CC=O)c1ccc(OC)cc1	COCCC(CC=NO)c1ccc(OC)cc1 + O	-54
H	COc1ccc(C(C)CC=O)cc1	COc1ccc(C(C)CC=NO)cc1 + O	-55
isopropenyl	C=C(C)CC(CC=O)c1ccc(OC)cc1	C=C(C)CC(CC=NO)c1ccc(OC)cc1 + O	-55
2-thienyl	COc1ccc(C(CC=O)Cc2cccs2)cc1	COc1ccc(C(CC=NO)Cc2cccs2)cc1 + O	-54
mercapto	COc1ccc(C(CS)CC=O)cc1	COc1ccc(C(CS)CC=NO)cc1 + O	-51
cyclobutyl	COc1ccc(C(CC=O)CC2CCC2)cc1	COc1ccc(C(CC=NO)CC2CCC2)cc1 + O	-54
methoxy	COCC(CC=O)c1ccc(OC)cc1	COCC(CC=NO)c1ccc(OC)cc1 + O	-53

substituent	molecule	product	reaction enthalpy (kJ/mol)
cyclopropyl	COc1ccc(CC(=O)CC2CC2)cc1	COc1ccc(CC(CC2CC2)=NO)cc1 + O	-45
H	COc1ccc(CC(C)=O)cc1	COc1ccc(CC(C)=NO)cc1 + O	-48
hydroxymethyl	COc1ccc(CC(=O)CCO)cc1	COc1ccc(CC(CCO)=NO)cc1 + O	-39
acetoxy	COc1ccc(CC(=O)COC(C)=O)cc1	COc1ccc(CC(COC(C)=O)=NO)cc1 + O	-45
hydroxy	COc1ccc(CC(=O)CO)cc1	COc1ccc(CC(CO)=NO)cc1 + O	-38
methyl	CCC(=O)Cc1ccc(OC)cc1	CCC(Cc1ccc(OC)cc1)=NO + O	-45